Tautomeric equilibria (computed, gas phase, 298.15 K, ±0.4 to 0.9 kcal/mol)

tautomer A: tautomer B; ΔH (A to B) (kcal/mol); ΔG (A to B) (kcal/mol)
CN(C)C(=O)CC(F)F: CN(C)C(O)=CC(F)F; 20.6; 21.7
[N-]=[N+]=NCC[N+](=O)[O-]: [N-]=[N+]=NCC=[N+]([O-])O; 12.7; 12.0
C#Cc1cccc(C(=O)NCC(C)=O)c1: C#Cc1cccc(C(=O)NCC(=C)O)c1; 10.6; 12.3
C#Cc1cccc(C(=O)NCC(C)=O)c1: C#Cc1cccc(C(O)=NCC(C)=O)c1; 13.1; 14.5
C#Cc1cccc(C(=O)NCC(C)=O)c1: C#Cc1cccc(C(=O)NC=C(C)O)c1; 7.2; 8.8
C#Cc1cccc(C(=O)NCC(C)=O)c1: C#Cc1cccc(C(O)=NC=C(C)O)c1; 17.2; 18.3
NC(=O)c1ncn(C(C(N)=O)C(O)B(O)OB(O)O)n1: N=C(O)C(C(O)B(O)OB(O)O)n1cnc(C(N)=O)n1; 20.8; 19.7
NC(=O)c1ncn(C(C(N)=O)C(O)B(O)OB(O)O)n1: N=C(O)c1ncn(C(C(N)=O)C(O)B(O)OB(O)O)n1; 20.2; 18.5
NC(=O)c1ncn(C(C(N)=O)C(O)B(O)OB(O)O)n1: NC(=O)c1ncn(C(=C(N)O)C(O)B(O)OB(O)O)n1; 19.1; 18.6
NC(=O)c1ncn(C(C(N)=O)C(O)B(O)OB(O)O)n1: N=C(O)c1ncn(C(C(=N)O)C(O)B(O)OB(O)O)n1; 33.4; 31.6
CS(=O)(=O)CC(=O)OCCc1ccccc1: CS(=O)(=O)C=C(O)OCCc1ccccc1; 16.0; 16.3
O=CC1CC(=O)N(C=O)C1: O=CC1C=C(O)N(C=O)C1; 17.9; 18.4
O=CC1CC(=O)N(C=O)C1: O=CN1CC(=CO)CC1=O; 7.4; 7.2
O=CC1CC(=O)N(C=O)C1: O=CN1CC(=CO)C=C1O; 22.7; 22.9
C#Cc1nc(C=O)c[nH]1: C#CC1=NC(C=O)C=N1; 24.0; 23.2
C#Cc1nc(C=O)c[nH]1: C#Cc1ncc(C=O)[nH]1; -1.4; -1.3
C#Cc1nc(C=O)c[nH]1: C#CC1=NC(=CO)C=N1; 14.5; 14.7